# Calculated proton affinities (gas phase, 298.15 K, from a machine-learned potential, ±0.5 kcal/mol)

## OCCSc1ncns1

ion formed: atom; proton affinity (kcal/mol)
- OCCSc1[nH+]cns1: N; 219.9
- OCCSc1nc[nH+]s1: N; 209.3
- OCC[SH+]c1ncns1: S; 188.5

## CC(=O)OC1CCN(S)CC1

- CC(=O)OC1CC[NH+](S)CC1: N; 216.9
- CC(=[OH+])OC1CCN(S)CC1: O; 197.7
- CC(=O)OC1CCN([SH2+])CC1: S; 192.2

## O=P(O)(O)C=CCO

- OCC=CP(O)(O)=[OH+]: O; 212.5
- O=P(O)([OH2+])C=CCO: O; 175.6

## COC(=O)c1cccc2cc(CN)[nH]c12

- COC(=O)c1cccc2cc(C[NH3+])[nH]c12: N; 219.2
- COC(=[OH+])c1cccc2cc(CN)[nH]c12: O; 209.6